## Bond lengths and angles, computed (gas phase, atoms numbered as in the SMILES, hydrogens last)

### COC(=O)[C@H]1S[C@@H](C(=O)CC(F)(F)F)CCC[C@]1(C)C(F)(F)F

bond: length (Å)
C1-O2: 1.435
O2-C3: 1.337
C3=O4: 1.203
C3-C5: 1.517
C5-S6: 1.821
S6-C7: 1.826
C7-C8: 1.521
C8=O9: 1.206
C8-C10: 1.523
C10-C11: 1.508
C11-F12: 1.344
C11-F13: 1.332
C11-F14: 1.335
C7-C15: 1.516
C15-C16: 1.528
C16-C17: 1.536
C17-C18: 1.545
C18-C19: 1.530
C18-C20: 1.528
C20-F21: 1.336
C20-F22: 1.342
C20-F23: 1.342
C18-C5: 1.545
C1-H24: 1.086
C1-H25: 1.086
C1-H26: 1.083
C5-H27: 1.088
C7-H28: 1.093
C10-H29: 1.087
C10-H30: 1.088
C15-H31: 1.091
C15-H32: 1.093
C16-H33: 1.091
C16-H34: 1.090
C17-H35: 1.091
C17-H36: 1.091
C19-H37: 1.089
C19-H38: 1.088
C19-H39: 1.085

angle: value (degrees)
C1-O2-C3: 114.2
O2-C3-O4: 124.3
O2-C3-C5: 110.6
O4-C3-C5: 125.1
C3-C5-S6: 105.4
C3-C5-C18: 115.3
S6-C5-C18: 112.2
C5-S6-C7: 98.3
S6-C7-C8: 104.8
S6-C7-C15: 114.4
C8-C7-C15: 112.5
C7-C8-O9: 122.2
C7-C8-C10: 116.9
O9-C8-C10: 121.0

### NCC(=O)O/N=C/CO

bond: length (Å)
N1-C2: 1.443
C2-C3: 1.518
C3=O4: 1.193
C3-O5: 1.370
O5-N6: 1.410
N6=C7: 1.269
C7-C8: 1.493
C8-O9: 1.402
N1-H10: 1.011
N1-H11: 1.011
C2-H12: 1.090
C2-H13: 1.090
C7-H14: 1.086
C8-H15: 1.094
C8-H16: 1.095
O9-H17: 0.963

angle: value (degrees)
N1-C2-C3: 114.7
C2-C3-O4: 126.3
C2-C3-O5: 108.6
O4-C3-O5: 125.2
C3-O5-N6: 112.5
O5-N6-C7: 110.1
N6-C7-C8: 117.6
C7-C8-O9: 113.5

### NCC(=O)O/N=C\CO

bond: length (Å)
N1-C2: 1.445
C2-C3: 1.518
C3=O4: 1.195
C3-O5: 1.374
O5-N6: 1.422
N6=C7: 1.275
C7-C8: 1.507
C8-O9: 1.410
N1-H10: 1.011
N1-H11: 1.011
C2-H12: 1.089
C2-H13: 1.089
C7-H14: 1.083
C8-H15: 1.086
C8-H16: 1.094
O9-H17: 0.961

angle: value (degrees)
N1-C2-C3: 113.5
C2-C3-O4: 125.0
C2-C3-O5: 118.1
O4-C3-O5: 116.9
C3-O5-N6: 113.4
O5-N6-C7: 109.3
N6-C7-C8: 126.0
C7-C8-O9: 112.8

### O=[N+]([O-])c1nnccc1C(F)(F)F

bond: length (Å)
O1=N2: 1.214
N2-O3: 1.221
N2-C4: 1.473
C4:N5: 1.314
N5:N6: 1.332
N6:C7: 1.328
C7:C8: 1.395
C8:C9: 1.376
C9-C10: 1.511
C10-F11: 1.327
C10-F12: 1.330
C10-F13: 1.335
C9:C4: 1.395
C7-H14: 1.080
C8-H15: 1.079

angle: value (degrees)
O1-N2-O3: 127.3
O1-N2-C4: 117.2
O3-N2-C4: 115.6
N2-C4-N5: 113.3
N2-C4-C9: 121.1
N5-C4-C9: 125.6
C4-N5-N6: 119.1
N5-N6-C7: 118.9
N6-C7-C8: 123.8
C7-C8-C9: 117.7
C8-C9-C10: 120.8
C8-C9-C4: 114.9
C10-C9-C4: 124.2
C9-C10-F11: 111.7

### C=CC[C@H](F)c1ccc([N+](=O)[O-])cc1

bond: length (Å)
C1=C2: 1.332
C2-C3: 1.498
C3-C4: 1.524
C4-F5: 1.391
C4-C6: 1.503
C6:C7: 1.393
C7:C8: 1.388
C8:C9: 1.385
C9-N10: 1.469
N10=O11: 1.222
N10-O12: 1.222
C9:C13: 1.386
C13:C14: 1.387
C14:C6: 1.394
C1-H15: 1.080
C1-H16: 1.082
C2-H17: 1.084
C3-H18: 1.093
C3-H19: 1.090
C4-H20: 1.091
C7-H21: 1.082
C8-H22: 1.078
C13-H23: 1.078
C14-H24: 1.080

angle: value (degrees)
C1-C2-C3: 123.7
C2-C3-C4: 112.6
C3-C4-F5: 107.5
C3-C4-C6: 113.1
F5-C4-C6: 109.0
C4-C6-C7: 120.1
C4-C6-C14: 120.1
C7-C6-C14: 119.7
C6-C7-C8: 120.6
C7-C8-C9: 118.3
C8-C9-N10: 118.8
C8-C9-C13: 122.4
N10-C9-C13: 118.8
C9-N10-O11: 117.6

### N#CCC(=O)OC(=O)CC#N

bond: length (Å)
N1#C2: 1.155
C2-C3: 1.459
C3-C4: 1.520
C4=O5: 1.185
C4-O6: 1.391
O6-C7: 1.368
C7=O8: 1.192
C7-C9: 1.507
C9-C10: 1.458
C10#N11: 1.154
C3-H12: 1.087
C3-H13: 1.089
C9-H14: 1.092
C9-H15: 1.088

angle: value (degrees)
N1-C2-C3: 176.5
C2-C3-C4: 112.6
C3-C4-O5: 123.8
C3-C4-O6: 116.1
O5-C4-O6: 119.9
C4-O6-C7: 118.2
O6-C7-O8: 123.6
O6-C7-C9: 109.0
O8-C7-C9: 127.4
C7-C9-C10: 112.4
C9-C10-N11: 178.5